## Computed enthalpies of isomers of C7H7NO (gas phase, 298.15 K, ±0.008 eV)

isomer	enthalpy above the lowest of these (eV)
C=C/C=C(\C)C(=O)C#N	0.000
C=C/C=C(/C)C(=O)C#N	0.187